Calculated electron affinities of radicals (gas phase, 298.15 K, from a machine-learned potential, ±2 kJ/mol):

radical                             anion                                electron affinity (kJ/mol)
FC(F)(F)n1c(C[N]C2CCCC2)nc2cccnc21  FC(F)(F)n1c(C[N-]C2CCCC2)nc2cccnc21  147.8
[O]Cc1cc(C2CC2)[nH]n1               [O-]Cc1cc(C2CC2)[nH]n1               182.5
[O]CC1CCCCC1Cl                      [O-]CC1CCCCC1Cl                      206.9
[CH2]C(=O)Oc1ccc(-c2ccccc2)cn1      [CH2-]C(=O)Oc1ccc(-c2ccccc2)cn1      229.3
[CH2]S(=O)(=O)c1nccc(OC)n1          [CH2-]S(=O)(=O)c1nccc(OC)n1          233.1
COC(=O)CC(=O)NCC[O]                 COC(=O)CC(=O)NCC[O-]                 246.4
CC(CS)OC(=O)[CH]B(O)O               CC(CS)OC(=O)[CH-]B(O)O               256.8
CC(C[S])OC(=O)CB(O)O                CC(C[S-])OC(=O)CB(O)O                270.9
OCC1=N[N]C(C2CC2)=C1                OCc1cc(C2CC2)[n-]n1                  290.1
COC(=O)[CH]C(=O)NCCO                COC(=O)[CH-]C(=O)NCCO                290.4
COC(=O)CC(=O)[N]CCO                 COC(=O)CC(=O)[N-]CCO                 312.9
CC(CS)OC(=O)CB([O])O                CC(CS)OC(=O)CB([O-])O                331.8